Length of the C=N bond by substituent (calculated, gas phase):

substituent	molecule	length of the C=N bond (Å)
chloro	C=CC(=N)CCl	1.274
methylthio	C=CC(=N)CSC	1.276
acetoxy	C=CC(=N)COC(C)=O	1.276
2-thienyl	C=CC(=N)Cc1cccs1	1.277
4-(trifluoromethyl)phenyl	C=CC(=N)Cc1ccc(C(F)(F)F)cc1	1.278
isopropenyl	C=CC(=N)CC(=C)C	1.279
chloromethyl	C=CC(=N)CCCl	1.280
H	C=CC(C)=N	1.281
acetyl	C=CC(=N)CC(C)=O	1.281